Calculated bonds broken and formed (isolated molecules, 298.15 K, bond dissociation enthalpies in kJ/mol, from a machine-learned potential, ±2 kJ/mol):

Cn1nnc(C(F)F)n1 + BrBr -> FC(F)Br + Cn1nnc(Br)n1
Broken: C-C in Cn1nnc(C(F)F)n1 467.1, Br-Br in BrBr 192.5
Formed: C-Br in FC(F)Br 292.7, C-Br in Cn1nnc(Br)n1 359.8
ΔH = 659.6 - 652.5 = 7.1 kJ/mol

C=C(C)C1CC=CCC1 + BrBr -> C=C(Br)C1CC=CCC1 + CBr
Broken: C-C in C=C(C)C1CC=CCC1 412.2, Br-Br in BrBr 192.5
Formed: C-Br in C=C(Br)C1CC=CCC1 333.0, C-Br in CBr 293.5
ΔH = 604.7 - 626.5 = -21.8 kJ/mol

COCCC(OC)(OC)c1ccc(C)cc1 + CCl -> COC(C)(OC)c1ccc(C)cc1 + COCCCl
Broken: C-C in COCCC(OC)(OC)c1ccc(C)cc1 335.3, C-Cl in CCl 349.7
Formed: C-C in COC(C)(OC)c1ccc(C)cc1 335.7, C-Cl in COCCCl 354.7
ΔH = 685.0 - 690.4 = -5.4 kJ/mol